Geometry and vibrations, calculated (isolated molecules, Å, at the energy minimum)

C[C@@H]1CC[C@@H](F)C[C@@H]1[N+](=O)[O-], C7H12FNO2

23
C7H12FNO2
H -0.263 2.484 0.417
C 0.205 -1.049 -1.654
C -1.284 0.781 1.222
O 2.950 1.002 -1.000
C 0.758 -0.783 -0.258
H 1.479 0.827 0.969
O 1.262 2.084 -1.821
N 1.773 1.331 -1.007
C -0.105 -1.403 0.846
C 0.903 0.712 0.052
H -0.254 -2.462 0.630
H -2.066 -0.846 0.102
H 0.857 -0.638 -2.425
H 0.430 -1.342 1.795
C -1.455 -0.706 0.997
H 1.756 -1.217 -0.200
H -2.010 -1.128 1.834
H -0.949 1.414 -0.792
H 0.134 -2.124 -1.818
H -2.250 1.281 1.285
F -0.662 0.968 2.463
H -0.787 -0.624 -1.799
C -0.423 1.439 0.161

Vibrational wavenumbers, cm⁻¹: 52, 100, 124, 193, 197, 223, 250, 313, 363, 394, 426, 466, 528, 585, 648, 716, 765, 794, 843, 867, 907, 938, 952, 989, 1018, 1030, 1058, 1070, 1110, 1158, 1182, 1195, 1249, 1272, 1311, 1342, 1348, 1366, 1382, 1383, 1397, 1403, 1409, 1422, 1433, 1479, 1488, 1500, 1510, 1514, 1606, 3044, 3048, 3050, 3070, 3074, 3086, 3094, 3103, 3107, 3119, 3122, 3131
Zero-point energy: 510.3 kJ/mol
Entropy at 298.15 K (vibrations below 60 cm^-1 counted as 60): 414.6 J/(mol K)
Rotational constants (GHz): 1.744, 0.860, 0.721

C[C@@H]1CC[C@@H](F)C[C@H]1[N+](=O)[O-], C7H12FNO2

23
C7H12FNO2
C -0.229 -0.880 -0.407
H -0.256 1.873 1.626
H 1.713 1.751 0.104
H -1.337 1.525 0.292
O 1.021 -2.699 0.336
F 1.620 1.556 -2.471
C 0.629 1.110 -1.606
H 0.836 -0.334 1.345
H -1.076 -1.738 2.115
H -0.328 1.303 -2.100
H 0.556 2.937 -0.496
C 0.708 1.875 -0.305
H 0.732 -0.905 -2.342
C -0.328 1.340 0.678
H 1.811 -0.558 -0.983
C 0.816 -0.378 -1.392
C -0.162 -0.157 0.934
O -0.907 -3.108 -0.571
H -2.213 -0.532 1.507
N -0.022 -2.353 -0.198
H -1.143 -0.142 2.854
C -1.209 -0.677 1.908
H -1.233 -0.810 -0.826

Vibrational wavenumbers, cm⁻¹: 38, 94, 122, 167, 225, 245, 258, 289, 333, 381, 398, 436, 478, 533, 589, 734, 753, 806, 859, 887, 928, 950, 984, 994, 1036, 1070, 1081, 1110, 1128, 1173, 1190, 1202, 1259, 1274, 1292, 1318, 1344, 1348, 1361, 1382, 1402, 1408, 1413, 1418, 1425, 1493, 1498, 1504, 1512, 1514, 1612, 3018, 3035, 3036, 3048, 3050, 3061, 3089, 3094, 3107, 3112, 3121, 3122
Zero-point energy: 509.3 kJ/mol
Entropy at 298.15 K (vibrations below 60 cm^-1 counted as 60): 418.6 J/(mol K)
Rotational constants (GHz): 1.648, 0.814, 0.617

C[C@@H]1CC[C@@H](F)SC1, C6H11FS

19
C6H11FS
H 2.228 -1.434 0.229
F -1.943 1.835 -0.718
C 1.314 -1.259 0.797
H 1.169 -2.104 1.471
H 1.242 -0.179 -1.726
S -1.273 0.654 1.533
H 1.456 -0.371 1.411
C 0.122 -1.109 -0.140
H 0.501 2.139 -1.370
H -0.798 2.760 0.643
C 0.318 0.002 -1.173
H 1.217 1.505 0.106
H -1.331 -1.684 1.367
C -0.885 1.774 0.189
H -2.033 -0.942 -0.070
H -0.498 -0.038 -1.897
H 0.012 -2.046 -0.694
C 0.370 1.404 -0.574
C -1.188 -0.907 0.616

Vibrational wavenumbers, cm⁻¹: 105, 156, 193, 220, 313, 362, 376, 397, 427, 555, 635, 705, 737, 791, 841, 898, 927, 962, 1001, 1020, 1042, 1079, 1112, 1157, 1167, 1236, 1267, 1305, 1324, 1340, 1364, 1376, 1391, 1404, 1420, 1472, 1478, 1494, 1505, 1516, 3020, 3037, 3041, 3049, 3057, 3082, 3086, 3100, 3108, 3110, 3123
Zero-point energy: 430.0 kJ/mol
Entropy at 298.15 K (vibrations below 60 cm^-1 counted as 60): 367.1 J/(mol K)
Rotational constants (GHz): 2.446, 1.572, 1.228

C[C@@H]1CC[C@@H](N(C(=O)c2nnsn2)[C@@H](O)CO)[C@H]1C(F)F, C11H16F2N4O3S

37
C11H16F2N4O3S
H 2.667 -2.663 -1.715
C -0.007 2.999 1.071
H -0.258 2.884 -1.178
H 1.247 1.369 0.476
C 0.247 1.725 0.239
N -4.793 -1.370 0.951
N -4.056 -0.468 0.399
C -0.047 -0.765 0.589
C -1.961 0.814 0.675
H -1.674 3.553 0.343
H 0.421 -2.393 -0.698
C 0.407 -1.300 -0.784
H 1.818 0.233 -1.287
H 1.193 -1.755 2.039
F -0.217 -1.681 -3.019
H 3.152 -0.107 0.645
H 0.955 3.474 1.246
C -0.543 -0.974 -1.903
C 1.233 -0.846 1.441
F -1.804 -1.369 -1.547
N -0.633 0.588 0.565
C 2.426 -0.899 0.461
O -0.786 3.939 0.371
H -0.581 0.081 -2.163
C 1.849 -0.811 -0.966
H 1.286 -0.017 2.144
O -2.488 1.907 0.510
H -0.449 2.735 2.033
S -4.023 -1.959 2.298
C -2.882 -0.301 1.088
H -0.809 -1.415 0.997
H 2.957 -1.845 0.572
H 3.700 -1.257 -1.976
O 0.213 2.038 -1.123
C 2.666 -1.602 -1.974
N -2.698 -1.039 2.162
H 2.272 -1.502 -2.982

Vibrational wavenumbers, cm⁻¹: 27, 54, 57, 63, 73, 76, 83, 94, 122, 158, 185, 191, 215, 221, 240, 248, 262, 283, 326, 334, 354, 388, 434, 443, 491, 508, 535, 552, 566, 578, 605, 624, 644, 693, 720, 768, 781, 785, 798, 805, 863, 872, 888, 910, 935, 967, 971, 992, 1026, 1047, 1061, 1064, 1101, 1112, 1126, 1128, 1146, 1154, 1173, 1196, 1199, 1230, 1248, 1255, 1268, 1280, 1283, 1297, 1313, 1324, 1337, 1371, 1388, 1396, 1403, 1414, 1421, 1438, 1449, 1456, 1459, 1472, 1496, 1503, 1506, 1510, 1517, 1533, 1705, 3019, 3033, 3048, 3053, 3058, 3071, 3091, 3104, 3111, 3117, 3126, 3136, 3142, 3191, 3657, 3696
Zero-point energy: 761.1 kJ/mol
Entropy at 298.15 K (vibrations below 60 cm^-1 counted as 60): 613.0 J/(mol K)
Rotational constants (GHz): 0.365, 0.237, 0.189

C[C@@H]1CC[C@@H](N(C)C(=O)[C@H](Nc2snnc2Br)c2nnco2)S1, C12H15BrN6O2S2

38
C12H15BrN6O2S2
C 0.921 0.474 1.325
S 3.966 -2.406 -2.395
Br 1.347 -1.810 -5.758
H -0.285 2.950 1.152
N 1.692 -3.718 0.915
C -1.311 1.189 0.448
H -1.915 0.952 -0.420
H 2.355 -0.250 -0.818
C 2.645 -2.221 -4.483
N 2.122 -2.428 0.577
H 0.761 -0.855 -3.143
C 2.581 -1.784 -3.174
H -1.557 2.347 3.361
H -3.673 1.399 4.296
N 4.527 -3.170 -3.814
N 3.721 -2.974 -4.795
O 0.552 -3.034 -0.851
H 0.786 -0.443 1.893
C -2.390 3.115 1.534
O -0.599 0.085 -1.934
H -3.826 3.127 3.979
N -0.012 0.566 0.210
H 0.746 1.316 1.989
H -1.220 3.206 -0.317
H -4.543 1.953 2.863
C 0.788 -4.016 0.051
C -3.690 2.152 3.510
H -2.294 4.144 1.883
H -3.331 3.027 0.987
H 1.948 0.527 0.978
S -2.148 0.508 1.929
C -1.223 2.705 0.651
C 1.495 -0.793 -1.214
C -2.405 2.141 2.705
H 0.222 -4.925 -0.032
N 1.627 -0.984 -2.631
C 0.192 0.011 -1.006
C 1.426 -2.081 -0.451

Vibrational wavenumbers, cm⁻¹: 7, 19, 21, 26, 32, 43, 53, 64, 102, 114, 126, 148, 154, 184, 196, 202, 240, 254, 259, 277, 300, 320, 332, 352, 388, 394, 417, 480, 502, 506, 534, 558, 564, 615, 628, 647, 657, 658, 659, 721, 725, 752, 807, 832, 849, 862, 875, 901, 942, 962, 964, 976, 984, 1001, 1012, 1042, 1060, 1107, 1120, 1130, 1140, 1144, 1181, 1186, 1222, 1244, 1248, 1256, 1270, 1280, 1291, 1308, 1323, 1326, 1343, 1348, 1364, 1383, 1388, 1417, 1430, 1459, 1476, 1487, 1494, 1498, 1503, 1506, 1530, 1553, 1567, 1604, 1723, 3036, 3038, 3043, 3050, 3068, 3074, 3093, 3107, 3115, 3126, 3147, 3148, 3164, 3302, 3516
Zero-point energy: 742.8 kJ/mol
Entropy at 298.15 K (vibrations below 60 cm^-1 counted as 60): 675.5 J/(mol K)
Rotational constants (GHz): 0.350, 0.089, 0.078

C[C@@H]1CC[C@H](N(C)C(=O)[C@@H](Nc2snnc2Br)c2nnco2)S1, C12H15BrN6O2S2

38
C12H15BrN6O2S2
H -2.928 -0.482 1.994
H 1.067 -1.735 4.710
H 3.102 -0.783 -3.173
O -0.258 -1.002 3.273
H 2.717 -0.024 -0.894
N -2.417 0.391 2.035
C -1.346 -0.883 0.323
N 1.194 0.310 2.257
H 2.016 -1.633 -0.931
C 1.932 -0.630 -1.347
N 1.852 -0.347 3.307
Br -1.051 3.468 2.388
H 0.972 1.895 -5.055
C 0.959 -1.087 3.860
N -2.281 2.774 4.790
H 0.550 0.181 -5.070
C 2.074 -0.591 -2.862
C -1.993 2.337 3.537
H 0.738 0.573 -0.048
H 2.392 1.527 -3.039
C -1.146 0.251 1.356
C 1.321 0.899 -4.791
C 0.586 -0.001 -0.951
H -0.875 1.183 0.866
S 0.144 1.152 -2.308
H 0.149 -2.670 -1.772
O -2.267 -1.666 0.499
H 2.219 0.691 -5.373
H -0.865 -1.522 -2.675
H -1.585 -2.559 -1.421
C 1.630 0.794 -3.310
C -2.503 1.097 3.212
N -3.000 1.960 5.476
C -0.025 -0.108 2.283
N -0.468 -0.972 -0.703
H 1.436 -1.338 -3.336
C -0.704 -1.997 -1.708
S -3.335 0.550 4.598

Vibrational wavenumbers, cm⁻¹: 9, 16, 34, 40, 47, 52, 58, 76, 104, 124, 140, 160, 164, 180, 198, 220, 244, 262, 275, 295, 296, 312, 333, 376, 395, 399, 426, 432, 494, 516, 557, 566, 570, 637, 651, 655, 659, 666, 687, 725, 738, 768, 805, 845, 856, 861, 882, 913, 945, 964, 966, 975, 980, 995, 1005, 1047, 1070, 1092, 1120, 1128, 1132, 1154, 1162, 1176, 1205, 1226, 1237, 1249, 1260, 1280, 1294, 1296, 1306, 1328, 1345, 1359, 1369, 1386, 1399, 1416, 1441, 1474, 1485, 1496, 1499, 1506, 1508, 1515, 1532, 1543, 1554, 1603, 1722, 3036, 3048, 3051, 3053, 3059, 3097, 3112, 3114, 3119, 3120, 3124, 3183, 3192, 3300, 3522
Zero-point energy: 745.2 kJ/mol
Entropy at 298.15 K (vibrations below 60 cm^-1 counted as 60): 666.7 J/(mol K)
Rotational constants (GHz): 0.320, 0.117, 0.106